## Isomers, computed (gas phase, 298.15 K)

### C8H12BrN5O (±0.011 eV)

{"isomer": "CC(C)(C)/C(=N/O)c1nnn(/C=C/Br)n1", "enthalpy_above_the_lowest_of_these_ev": 0.000}
{"isomer": "CC(C)(C)/C(=N/O)c1nnn(/C=C\\Br)n1", "enthalpy_above_the_lowest_of_these_ev": 0.100}
{"isomer": "CC(C)(C)/C(=N\\O)c1nnn(/C=C/Br)n1", "enthalpy_above_the_lowest_of_these_ev": 0.107}
{"isomer": "CC(C)(C)/C(=N\\O)c1nnn(/C=C\\Br)n1", "enthalpy_above_the_lowest_of_these_ev": 0.215}

### C12H22 (±0.01 eV)

{"isomer": "C[C@H]1CC[C@@H]2CCCCC[C@H]2C1", "enthalpy_above_the_lowest_of_these_ev": 0.000}
{"isomer": "C[C@H]1CC[C@H]2CCCCC[C@H]2C1", "enthalpy_above_the_lowest_of_these_ev": 0.034}
{"isomer": "C[C@H]1CC[C@H]2CCCCC[C@@H]2C1", "enthalpy_above_the_lowest_of_these_ev": 0.062}
{"isomer": "C[C@H]1CC[C@@H]2CCCCC[C@@H]2C1", "enthalpy_above_the_lowest_of_these_ev": 0.200}

### C13H17N5O (±0.013 eV)

{"isomer": "CNc1c(NN)ccnc1C#C[C@H]1CNC[C@@H]2O[C@H]12", "enthalpy_above_the_lowest_of_these_ev": 0.000}
{"isomer": "CNc1c(NN)ccnc1C#C[C@H]1CNC[C@H]2O[C@@H]12", "enthalpy_above_the_lowest_of_these_ev": 0.021}

### C7H8N4 (±0.02 eV)

{"isomer": "CN(C)c1ccc(C#N)nn1", "enthalpy_above_the_lowest_of_these_ev": 0.000}
{"isomer": "c1nnnc2c1N[C@H]1CC[C@@H]21", "enthalpy_above_the_lowest_of_these_ev": 0.995}

### C8H12N4O (±0.01 eV)

{"isomer": "CC(C)(C)/C=C/C(=O)c1nn[nH]n1", "enthalpy_above_the_lowest_of_these_ev": 0.000}
{"isomer": "CC(C)(C)/C=C\\C(=O)c1nn[nH]n1", "enthalpy_above_the_lowest_of_these_ev": 0.242}

### C9H16O3 (±0.01 eV)

{"isomer": "CC(C)(C)[C@H]1C[C@@H](CO)C(=O)O1", "enthalpy_above_the_lowest_of_these_ev": 0.000}
{"isomer": "CC(C)(C)[C@H]1C[C@H](CO)C(=O)O1", "enthalpy_above_the_lowest_of_these_ev": 0.032}

### C5H10ClF2N (±0.018 eV)

{"isomer": "NC[C@H](CCl)CC(F)F", "enthalpy_above_the_lowest_of_these_ev": 0.000}
{"isomer": "CN(C)C[C@H](Cl)C(F)F", "enthalpy_above_the_lowest_of_these_ev": 0.609}

### C9H10ClNO (±0.01 eV)

{"isomer": "C=C[C@H](N/C=C\\Cl)c1ccco1", "enthalpy_above_the_lowest_of_these_ev": 0.000}
{"isomer": "C=C[C@H](N/C=C/Cl)c1ccco1", "enthalpy_above_the_lowest_of_these_ev": 0.127}